**Reaction thermochemistry, computed (gas phase, 298.15 K, ±2 to 4 kJ/mol)**

{"reaction": "O=C(CCO)OO + C -> CCC(=O)OO + CO", "type": "exchange of groups with methane", "delta_h_kj_per_mol": 28}
{"reaction": "O=C(CCO)OO -> C=CC(=O)OO + O", "type": "loss of water", "delta_h_kj_per_mol": 41}
{"reaction": "N#Cc1ccc(CC(C=O)c2cccs2)cc1 + O[N+](=O)[O-] -> N#Cc1ccc(CC(C=O)c2cccs2)c([N+](=O)[O-])c1 + O", "type": "nitration of the aromatic ring with nitric acid", "delta_h_kj_per_mol": -108}
{"reaction": "N#Cc1ccc(CC(C=O)c2cccs2)cc1 + NO -> N#Cc1ccc(CC(C=NO)c2cccs2)cc1 + O", "type": "oxime formation", "delta_h_kj_per_mol": -54}
{"reaction": "NCC1=CC1CCl + C -> CC1=CC1CCl + CN", "type": "exchange of groups with methane", "delta_h_kj_per_mol": 17}
{"reaction": "NCC1=CC1CCl + ClCl -> NCC1=CC1(Cl)CCl + Cl", "type": "chlorination of a saturated carbon", "delta_h_kj_per_mol": -141}
{"reaction": "COc1cocc1Cl + O[N+](=O)[O-] -> COc1c(Cl)coc1[N+](=O)[O-] + O", "type": "nitration of the aromatic ring with nitric acid", "delta_h_kj_per_mol": -92}
{"reaction": "COc1cocc1Cl + O[N+](=O)[O-] -> COc1coc([N+](=O)[O-])c1Cl + O", "type": "nitration of the aromatic ring with nitric acid", "delta_h_kj_per_mol": -95}
{"reaction": "c1noc2c1CCS2 + O[N+](=O)[O-] -> O=[N+]([O-])c1noc2c1CCS2 + O", "type": "nitration of the aromatic ring with nitric acid", "delta_h_kj_per_mol": -94}
{"reaction": "c1noc2c1CCS2 + ClCl -> ClC1CSc2oncc21 + Cl", "type": "chlorination of a saturated carbon", "delta_h_kj_per_mol": -123}
{"reaction": "OCCCC=Cc1cccs1 + C -> CCCC=Cc1cccs1 + CO", "type": "exchange of groups with methane", "delta_h_kj_per_mol": 25}
{"reaction": "OCCCC=Cc1cccs1 + Cl -> OCCCC(Cl)Cc1cccs1", "type": "addition of hydrogen chloride to the C=C bond", "delta_h_kj_per_mol": -52}